Computed conformers (isolated molecules, atoms numbered as in the SMILES, hydrogens last, ±0.1 kcal/mol):

**C=C[C@@H](CC(C)=O)O/C=C/CF**

| conformer | shape | energy above the lowest (kcal/mol) |
| --- | --- | --- |
| 1 | C1-C2-C3-C4 99°; C2-C3-C4-C5 -75°; C3-C4-C5-C6 160°; C2-C3-O8-C9 73°; C3-O8-C9-C10 1° | 0.00 |
| 2 | C1-C2-C3-C4 105°; C2-C3-C4-C5 -76°; C3-C4-C5-C6 133°; C2-C3-O8-C9 160°; C3-O8-C9-C10 -1° | 0.61 |
| 3 | C1-C2-C3-C4 111°; C2-C3-C4-C5 176°; C3-C4-C5-C6 43°; C2-C3-O8-C9 77°; C3-O8-C9-C10 1° | 0.74 |
| 4 | C1-C2-C3-C4 -121°; C2-C3-C4-C5 -169°; C3-C4-C5-C6 -136°; C2-C3-O8-C9 148°; C3-O8-C9-C10 162° | 1.08 |
| 5 | C1-C2-C3-C4 113°; C2-C3-C4-C5 -166°; C3-C4-C5-C6 -140°; C2-C3-O8-C9 164°; C3-O8-C9-C10 153° | 1.15 |

**C=C[C@@H](CC(C)=O)O/C=C/F**

| conformer | shape | energy above the lowest (kcal/mol) |
| --- | --- | --- |
| 1 | C1-C2-C3-C4 100°; C2-C3-C4-C5 -74°; C3-C4-C5-C6 161°; C2-C3-O8-C9 73°; C3-O8-C9-C10 -1° | 0.00 |
| 2 | C1-C2-C3-C4 103°; C2-C3-C4-C5 -81°; C3-C4-C5-C6 136°; C2-C3-O8-C9 161°; C3-O8-C9-C10 -2° | 0.56 |
| 3 | C1-C2-C3-C4 111°; C2-C3-C4-C5 -74°; C3-C4-C5-C6 161°; C2-C3-O8-C9 67°; C3-O8-C9-C10 146° | 0.59 |
| 4 | C1-C2-C3-C4 -120°; C2-C3-C4-C5 -73°; C3-C4-C5-C6 166°; C2-C3-O8-C9 159°; C3-O8-C9-C10 -2° | 0.62 |
| 5 | C1-C2-C3-C4 108°; C2-C3-C4-C5 176°; C3-C4-C5-C6 44°; C2-C3-O8-C9 76°; C3-O8-C9-C10 -3° | 0.82 |

**C=C[C@@H](CC(C)=O)O/C=C\F**

| conformer | shape | energy above the lowest (kcal/mol) |
| --- | --- | --- |
| 1 | C1-C2-C3-C4 118°; C2-C3-C4-C5 -178°; C3-C4-C5-C6 -109°; C2-C3-O8-C9 69°; C3-O8-C9-C10 169° | 0.00 |
| 2 | C1-C2-C3-C4 -108°; C2-C3-C4-C5 -67°; C3-C4-C5-C6 169°; C2-C3-O8-C9 75°; C3-O8-C9-C10 -171° | 0.17 |
| 3 | C1-C2-C3-C4 111°; C2-C3-C4-C5 -75°; C3-C4-C5-C6 164°; C2-C3-O8-C9 67°; C3-O8-C9-C10 171° | 0.50 |
| 4 | C1-C2-C3-C4 -104°; C2-C3-C4-C5 -67°; C3-C4-C5-C6 172°; C2-C3-O8-C9 74°; C3-O8-C9-C10 5° | 1.34 |

**C=C[C@@H](CC(C)=O)O/C=C/P(C)C**

| conformer | shape | energy above the lowest (kcal/mol) |
| --- | --- | --- |
| 1 | C1-C2-C3-C4 99°; C2-C3-C4-C5 -74°; C3-C4-C5-C6 160°; C2-C3-O8-C9 74°; C3-O8-C9-C10 1° | 0.00 |
| 2 | C1-C2-C3-C4 103°; C2-C3-C4-C5 -80°; C3-C4-C5-C6 148°; C2-C3-O8-C9 162°; C3-O8-C9-C10 -2° | 0.20 |
| 3 | C1-C2-C3-C4 108°; C2-C3-C4-C5 177°; C3-C4-C5-C6 42°; C2-C3-O8-C9 77°; C3-O8-C9-C10 0° | 0.66 |
| 4 | C1-C2-C3-C4 -121°; C2-C3-C4-C5 -169°; C3-C4-C5-C6 -127°; C2-C3-O8-C9 150°; C3-O8-C9-C10 162° | 1.40 |
| 5 | C1-C2-C3-C4 -112°; C2-C3-C4-C5 -168°; C3-C4-C5-C6 -153°; C2-C3-O8-C9 81°; C3-O8-C9-C10 -6° | 1.95 |